Enthalpies of isomers (computed, isolated molecules, 298.15 K)

**C11H15F4NO2 (±3 kJ/mol)**

isomer                                                relative enthalpy (kJ/mol)
C#CO[C@@](F)(CC)N1C[C@H](OCC(F)F)C[C@H]1F             188
F[C@@H]1C[C@H](OC(F)(F)F)[C@@H]2COCC[C@@]23N[C@H]3C1  0

**C9H19NO2 (±0.9 kJ/mol)**

isomer                      relative enthalpy (kJ/mol)
CN(C)[C@@H]1OCCCC[C@@H]1CO  12
CN(C)[C@@H]1OCCCC[C@H]1CO   0